Computed conformers (isolated molecules, atoms numbered as in the SMILES, hydrogens last, machine-learned potential, ±0.004 eV):

COC[C@@H]1[C@@H]2CCC[C@@H]21

conformer,shape,energy above the lowest (eV)
1,C1-O2-C3-C4 -64°; O2-C3-C4-C5 -39°,0.000
2,C1-O2-C3-C4 177°; O2-C3-C4-C5 148°,0.006
3,C1-O2-C3-C4 -73°; O2-C3-C4-C5 173°,0.085

CC(C)/C=C/C=C/C=C/C(F)F

conformer,shape,energy above the lowest (eV)
1,C1-C2-C4-C5 -3°; C4-C5-C6-C7 179°; C6-C7-C8-C9 179°; C8-C9-C10-F11 121°,0.000
2,C1-C2-C4-C5 119°; C4-C5-C6-C7 180°; C6-C7-C8-C9 179°; C8-C9-C10-F11 6°,0.020
3,C1-C2-C4-C5 117°; C4-C5-C6-C7 179°; C6-C7-C8-C9 -26°; C8-C9-C10-F11 124°,0.119
4,C1-C2-C4-C5 119°; C4-C5-C6-C7 28°; C6-C7-C8-C9 180°; C8-C9-C10-F11 122°,0.123
5,C1-C2-C4-C5 1°; C4-C5-C6-C7 -178°; C6-C7-C8-C9 28°; C8-C9-C10-F11 121°,0.131